Relaxed molecules, computed positions (Å). Atoms in no particular order

Positions:
H1 -4.290 -5.502 2.741
C2 -3.173 -3.741 2.441
C3 2.948 2.426 -1.783
C4 0.250 1.774 -1.599
F5 1.677 4.126 -4.686
C6 0.756 0.225 0.322
H7 -0.901 -2.683 0.330
C8 -2.243 -3.158 1.936
H9 -0.002 -2.361 3.264
C10 1.158 1.177 -0.717
C11 -4.290 -4.458 3.048
F12 3.719 3.790 -4.081
C13 -1.132 -2.448 1.360
H14 -0.798 1.517 -1.555
C15 -0.880 -0.999 1.760
C16 2.511 1.511 -0.834
H17 3.997 2.673 -1.859
C18 -0.499 -0.023 0.721
H19 -1.583 -0.633 2.497
C20 2.488 4.047 -3.625
C21 0.679 2.691 -2.548
H22 -4.221 -4.425 4.134
C23 2.028 3.017 -2.639
H24 -5.241 -4.017 2.756
H25 -1.323 0.519 0.268
H26 1.025 -2.147 1.773
F27 2.528 5.272 -3.077
H28 3.227 1.050 -0.168
C29 0.048 -2.075 2.226
H30 -0.031 3.143 -3.224
H31 1.571 -0.288 0.819

Bonds of each atom but hydrogen, with their lengths:
C2: C8 1.208, C11 1.460
C3: C16 1.389, H17 1.080, C23 1.389
C4: C10 1.400, H14 1.080, C21 1.388
F5: C20 1.338
C6: C10 1.465, C18 1.340, H31 1.084
C8: C2 1.208, C13 1.439
C10: C4 1.400, C6 1.465, C16 1.399
C11: H1 1.088, C2 1.460, H22 1.089, H24 1.088
F12: C20 1.338
C13: H7 1.081, C8 1.439, C15 1.524, C29 1.510
C15: C13 1.524, C18 1.476, H19 1.082, C29 1.495
C16: C3 1.389, C10 1.399, H28 1.081
C18: C6 1.340, C15 1.476, H25 1.085
C20: F5 1.338, F12 1.338, C23 1.498, F27 1.343
C21: C4 1.388, C23 1.391, H30 1.080
C23: C3 1.389, C20 1.498, C21 1.391
F27: C20 1.343
C29: H9 1.078, C13 1.510, C15 1.495, H26 1.079

Double bond: C6=C18
Triple bond: C2#C8
Aromatic bonds: C3:C16, C3:C23, C4:C10, C4:C21, C10:C16, C21:C23

SMILES: CC#C[C@@H]1C[C@H]1/C=C/c1ccc(C(F)(F)F)cc1

Atoms in the order of the SMILES: C11, C2, C8, C13, C29, C15, C18, C6, C10, C16, C3, C23, C20, F12, F5, F27, C21, C4

---

Positions:
H1 2.845 0.565 0.848
H2 4.581 0.574 -0.941
O3 -2.528 -0.770 1.236
O4 0.506 -0.561 0.674
C5 3.627 0.096 -1.114
C6 -0.650 1.366 -0.290
C7 1.448 -0.523 -0.342
H8 -3.388 1.500 1.538
H9 -1.943 2.303 2.157
H10 -1.256 0.098 2.598
C11 3.366 -0.517 -2.334
H12 -1.933 -2.107 2.702
C13 1.170 -1.140 -1.554
H14 0.209 -1.612 -1.701
H15 0.003 1.576 -1.123
C16 2.137 -1.135 -2.551
H17 -2.684 1.898 -0.741
C18 -1.917 2.121 0.004
H19 -2.875 -2.752 1.342
C20 -2.088 -2.057 1.620
H21 1.934 -1.619 -3.496
H22 -1.160 -2.338 1.121
C23 2.665 0.097 -0.109
C24 -0.487 0.373 0.589
H25 -1.767 3.200 -0.004
C26 -1.616 0.265 1.578
H27 4.116 -0.516 -3.112
C28 -2.315 1.613 1.403

Bonds of each atom but hydrogen, with their lengths:
O3: C20 1.413, C26 1.421
O4: C7 1.386, C24 1.366
C5: H2 1.081, C11 1.390, C23 1.391
C6: H15 1.079, C18 1.504, C24 1.336
C7: O4 1.386, C13 1.388, C23 1.386
C11: C5 1.390, C16 1.393, H27 1.081
C13: C7 1.388, H14 1.081, C16 1.389
C16: C11 1.393, C13 1.389, H21 1.081
C18: C6 1.504, H17 1.092, H25 1.089, C28 1.541
C20: O3 1.413, H12 1.094, H19 1.086, H22 1.090
C23: H1 1.080, C5 1.391, C7 1.386
C24: O4 1.366, C6 1.336, C26 1.505
C26: O3 1.421, H10 1.094, C24 1.505, C28 1.529
C28: H8 1.087, H9 1.088, C18 1.541, C26 1.529

Double bond: C6=C24
Aromatic bonds: C5:C11, C5:C23, C7:C13, C7:C23, C11:C16, C13:C16

SMILES: CO[C@@H]1CCC=C1Oc1ccccc1

Atoms in the order of the SMILES: C20, O3, C26, C28, C18, C6, C24, O4, C7, C23, C5, C11, C16, C13